**Reaction enthalpies from bond strengths (calculated, gas phase, 298.15 K, bond dissociation enthalpies in kcal/mol, ±0.5 kcal/mol)**

CCOc1ccon1 + Cl (hydrogen chloride) → CCOc1cc(Cl)on1 + [H][H] (hydrogen): ΔH 17.6 kcal/mol
  broken: C-H in CCOc1ccon1 118.2, Cl-H in Cl (hydrogen chloride) 103.0
  formed: C-Cl in CCOc1cc(Cl)on1 99.5, H-H in [H][H] (hydrogen) 104.1

NC(=O)C1CCCC(CO)N1 + Cl (hydrogen chloride) → OCC1CCCC(Cl)N1 + NC=O (formamide): ΔH 7.5 kcal/mol
  broken: C-C in NC(=O)C1CCCC(CO)N1 82.0, Cl-H in Cl (hydrogen chloride) 103.0
  formed: C-Cl in OCC1CCCC(Cl)N1 83.7, C-H in NC=O (formamide) 93.8

CC#CC(=O)C=CCO + [H][H] (hydrogen) → CC#CC=O + C=CCO (allyl alcohol): ΔH 1.4 kcal/mol
  broken: C-C in CC#CC(=O)C=CCO 96.3, H-H in [H][H] (hydrogen) 104.1
  formed: C-H in CC#CC=O 87.8, C-H in C=CCO (allyl alcohol) 111.2